Relaxed molecules, calculated positions (Å). Atoms in no particular order

atom x y z
C1 -0.073 0.980 -0.920
H2 -1.984 -2.194 1.279
C3 -1.338 -1.326 -0.709
H4 -1.758 -1.732 -1.625
H5 4.170 0.781 0.531
H6 -0.773 -0.031 1.548
C7 3.213 0.280 0.587
H8 -0.150 2.035 -0.652
H9 3.301 -0.758 0.275
S10 2.603 2.266 -1.216
O11 1.027 0.412 -0.189
H12 -3.253 -1.376 0.351
C13 -1.674 0.023 0.939
Cl14 2.693 0.271 2.294
H15 -2.151 0.657 -1.090
C16 -2.189 -1.390 0.579
C17 -1.311 0.212 -0.552
H18 -0.347 -1.746 -0.546
H19 0.153 0.916 -1.986
C20 2.211 0.992 -0.281
H21 -2.372 0.728 1.384

Bonds of each atom but hydrogen, with their lengths:
C1: H8 1.091, O11 1.438, C17 1.503, H19 1.092
C3: H4 1.086, C16 1.545, C17 1.546, H18 1.089
C7: H5 1.082, H9 1.087, Cl14 1.784, C20 1.505
S10: C20 1.628
O11: C1 1.438, C20 1.322
C13: H6 1.089, C16 1.546, C17 1.546, H21 1.087
Cl14: C7 1.784
C16: H2 1.086, C3 1.545, H12 1.088, C13 1.546
C17: C1 1.503, C3 1.546, C13 1.546, H15 1.092
C20: C7 1.505, S10 1.628, O11 1.322

Double bond: S10=C20

SMILES: S=C(CCl)OCC1CCC1

Atoms in the order of the SMILES: S10, C20, C7, Cl14, O11, C1, C17, C3, C16, C13


atom x y z
O1 0.040 1.645 0.034
H2 3.102 -3.678 -1.747
C3 -2.658 2.592 1.822
H4 -3.579 3.050 1.485
C5 2.765 -0.394 -2.512
C6 1.881 -0.013 -1.510
H7 -2.744 0.051 -0.148
H8 -0.634 2.286 0.286
C9 1.871 -2.265 -0.673
H10 -1.230 -0.267 2.433
H11 1.553 1.012 -1.456
H12 3.129 0.318 -3.238
C13 1.415 -0.943 -0.570
H14 1.525 -2.997 0.046
C15 -3.273 0.445 0.721
C16 -0.141 0.526 0.792
C17 0.484 -0.629 0.514
C18 -2.370 1.319 1.535
H19 0.271 -1.442 1.194
C20 -1.064 0.704 1.967
C21 3.184 -1.710 -2.574
H22 -4.153 0.987 0.382
H23 -1.991 3.196 2.422
H24 -3.598 -0.414 1.311
C25 2.752 -2.659 -1.669
H26 -0.581 1.355 2.700
F27 4.041 -2.077 -3.545

Bonds of each atom but hydrogen, with their lengths:
O1: H8 0.964, C16 1.364
C3: H4 1.082, C18 1.336, H23 1.082
C5: C6 1.389, H12 1.080, C21 1.382
C6: C5 1.389, H11 1.078, C13 1.402
C9: C13 1.402, H14 1.083, C25 1.387
C13: C6 1.402, C9 1.402, C17 1.463
C15: H7 1.091, C18 1.497, H22 1.088, H24 1.092
C16: O1 1.364, C17 1.342, C20 1.505
C17: C13 1.463, C16 1.342, H19 1.081
C18: C3 1.336, C15 1.497, C20 1.507
C20: H10 1.090, C16 1.505, C18 1.507, H26 1.093
C21: C5 1.382, C25 1.381, F27 1.346
C25: H2 1.080, C9 1.387, C21 1.381
F27: C21 1.346

Double bonds: C3=C18, C16=C17
Aromatic bonds: C5:C6, C5:C21, C6:C13, C9:C13, C9:C25, C21:C25

SMILES: C=C(C)C/C(O)=C/c1ccc(F)cc1

Atoms in the order of the SMILES: C3, C18, C15, C20, C16, O1, C17, C13, C9, C25, C21, F27, C5, C6